Reaction thermochemistry (calculated, gas phase, 298.15 K, ±0.02 eV)

reaction	type	reaction enthalpy (eV)
CS(=O)C[SiH3] + ClCl (chlorine) = O=S(C[SiH3])CCl + Cl (hydrogen chloride)	chlorination of a saturated carbon	-1.102
CS(=O)C[Si](C)(C)C + ClCl (chlorine) = CS(=O)C(Cl)[Si](C)(C)C + Cl (hydrogen chloride)	chlorination of a saturated carbon	-1.160
CS(C)=O (dimethyl sulfoxide) + ClCl (chlorine) = CS(=O)CCl + Cl (hydrogen chloride)	chlorination of a saturated carbon	-1.094
C#CCCSCBr + OO (hydrogen peroxide) = C#CCCS(=O)CBr + O (water)	oxidation of the sulfur atom with hydrogen peroxide	-2.176
C#CCCSCC#CC + [H][H] (hydrogen) = C#CCCSCC=CC	hydrogenation of the C#C bond to C=C	-1.760
C#CCSCBr + N (ammonia) = C#CCSCN + Br (hydrogen bromide)	exchange of bromine for amino	0.143